Conformers, computed (isolated molecules, atoms numbered as in the SMILES, hydrogens last, from a machine-learned potential, ±0.4 kJ/mol)

**C=CCO/C=C\SC**

| conformer | shape | ΔE (kJ/mol) |
| --- | --- | --- |
| 1 | C1-C2-C3-O4 3°; C2-C3-O4-C5 81°; C3-O4-C5-C6 -159°; C5-C6-S7-C8 -50° | 0.00 |
| 2 | C1-C2-C3-O4 -124°; C2-C3-O4-C5 71°; C3-O4-C5-C6 -170°; C5-C6-S7-C8 179° | 0.92 |
| 3 | C1-C2-C3-O4 -126°; C2-C3-O4-C5 68°; C3-O4-C5-C6 166°; C5-C6-S7-C8 -172° | 1.08 |
| 4 | C1-C2-C3-O4 -126°; C2-C3-O4-C5 70°; C3-O4-C5-C6 -171°; C5-C6-S7-C8 -51° | 1.92 |
| 5 | C1-C2-C3-O4 -126°; C2-C3-O4-C5 -170°; C3-O4-C5-C6 -165°; C5-C6-S7-C8 172° | 3.33 |

**CCc1nc2ccc(-c3ccccc3)cc2[nH]1**

| conformer | shape | ΔE (kJ/mol) |
| --- | --- | --- |
| 1 | C1-C2-C3-N4 109°; C7-C8-C9-C10 -40° | 0.00 |
| 2 | C1-C2-C3-N4 44°; C7-C8-C9-C10 -141° | 0.03 |
| 3 | C1-C2-C3-N4 -97°; C7-C8-C9-C10 -39° | 0.06 |
| 4 | C1-C2-C3-N4 -118°; C7-C8-C9-C10 -40° | 0.13 |